Calculated conformers (isolated molecules, atoms numbered as in the SMILES, hydrogens last, from a machine-learned potential, ±0.4 kJ/mol)

CN(c1nnsn1)[C@@H]1C[C@@H](O)CC[C@@H]1S(N)(=O)=O

conformer: shape | ΔE (kJ/mol)
1: C1-N2-C3-N4 177°; C1-N2-C8-C9 26°; C9-C10-O11-H26 -64°; C13-C14-S15-N16 159°; C14-S15-N16-H32 117°; N2 on C8 equatorial; O11 on C10 axial; S15 on C14 axial | 0.00
2: C1-N2-C3-N4 -10°; C1-N2-C8-C9 30°; C9-C10-O11-H26 -177°; C13-C14-S15-N16 53°; C14-S15-N16-H32 -119°; N2 on C8 equatorial; O11 on C10 axial; S15 on C14 axial | 0.85
3: C1-N2-C3-N4 -180°; C1-N2-C8-C9 21°; C9-C10-O11-H26 74°; C13-C14-S15-N16 158°; C14-S15-N16-H32 113°; N2 on C8 equatorial; O11 on C10 axial; S15 on C14 axial | 6.21
4: C1-N2-C3-N4 173°; C1-N2-C8-C9 33°; C9-C10-O11-H26 69°; C13-C14-S15-N16 53°; C14-S15-N16-H32 116°; N2 on C8 equatorial; O11 on C10 axial; S15 on C14 axial | 7.31
5: C1-N2-C3-N4 9°; C1-N2-C8-C9 -140°; C9-C10-O11-H26 -177°; C13-C14-S15-N16 174°; C14-S15-N16-H32 100°; N2 on C8 equatorial; O11 on C10 axial; S15 on C14 axial; hydrogen bond N16-H···N7 2.26 Å | 13.64

CN(c1nnsn1)[C@@H]1C[C@@H](O)CC[C@H]1S(N)(=O)=O

1: C1-N2-C3-N4 164°; C1-N2-C8-C9 67°; C9-C10-O11-H26 -179°; C13-C14-S15-N16 66°; C14-S15-N16-H32 89°; N2 on C8 equatorial; O11 on C10 axial; S15 on C14 equatorial; hydrogen bond N16-H···N4 2.16 Å | 0.00
2: C1-N2-C3-N4 165°; C1-N2-C8-C9 68°; C9-C10-O11-H26 -62°; C13-C14-S15-N16 65°; C14-S15-N16-H32 -137°; N2 on C8 equatorial; O11 on C10 axial; S15 on C14 equatorial; hydrogen bond N16-H···N4 2.20 Å | 0.05
3: C1-N2-C3-N4 -18°; C1-N2-C8-C9 68°; C9-C10-O11-H26 -179°; C13-C14-S15-N16 67°; C14-S15-N16-H32 -141°; N2 on C8 equatorial; O11 on C10 axial; S15 on C14 equatorial; hydrogen bond N16-H···N7 2.17 Å | 2.91
4: C1-N2-C3-N4 -175°; C1-N2-C8-C9 -117°; C9-C10-O11-H26 -64°; C13-C14-S15-N16 -49°; C14-S15-N16-H32 112°; N2 on C8 equatorial; O11 on C10 axial; S15 on C14 equatorial | 8.79
5: C1-N2-C3-N4 10°; C1-N2-C8-C9 -127°; C9-C10-O11-H26 -65°; C13-C14-S15-N16 70°; C14-S15-N16-H32 -112°; N2 on C8 equatorial; O11 on C10 axial; S15 on C14 equatorial | 11.69

CN(c1nnsn1)[C@@H]1C[C@H](O)CC[C@@H]1S(N)(=O)=O

1: C1-N2-C3-N4 4°; C1-N2-C8-C9 18°; C9-C10-O11-H26 -66°; C13-C14-S15-N16 157°; C14-S15-N16-H32 110°; N2 on C8 equatorial; O11 on C10 equatorial; S15 on C14 axial | 0.00
2: C1-N2-C3-N4 -179°; C1-N2-C8-C9 19°; C9-C10-O11-H26 -176°; C13-C14-S15-N16 157°; C14-S15-N16-H32 -122°; N2 on C8 equatorial; O11 on C10 equatorial; S15 on C14 axial | 1.41
3: C1-N2-C3-N4 172°; C1-N2-C8-C9 35°; C9-C10-O11-H26 58°; C13-C14-S15-N16 51°; C14-S15-N16-H32 117°; N2 on C8 equatorial; O11 on C10 equatorial; S15 on C14 axial | 2.94
4: C1-N2-C3-N4 -9°; C1-N2-C8-C9 32°; C9-C10-O11-H26 -178°; C13-C14-S15-N16 53°; C14-S15-N16-H32 -118°; N2 on C8 equatorial; O11 on C10 equatorial; S15 on C14 axial | 4.44
5: C1-N2-C3-N4 173°; C1-N2-C8-C9 37°; C9-C10-O11-H26 62°; C13-C14-S15-N16 -80°; C14-S15-N16-H32 112°; N2 on C8 equatorial; O11 on C10 equatorial; S15 on C14 axial | 11.41

CN(c1nnsn1)c1cc(O)ccc1C(F)(F)F

1: C1-N2-C3-N4 -173°; C1-N2-C8-C9 81°; C9-C10-O11-H23 178°; C13-C14-C15-F16 -1° | 0.00
2: C1-N2-C3-N4 -173°; C1-N2-C8-C9 84°; C9-C10-O11-H23 2°; C13-C14-C15-F16 119° | 0.26
3: C1-N2-C3-N4 14°; C1-N2-C8-C9 78°; C9-C10-O11-H23 180°; C13-C14-C15-F16 0° | 1.05

CN(c1nnsn1)c1cnnnc1S

1: C1-N2-C3-N4 177°; C1-N2-C8-C9 -111°; N12-C13-S14-H19 0° | 0.00
2: C1-N2-C3-N4 25°; C1-N2-C8-C9 36°; N12-C13-S14-H19 -4° | 1.78
3: C1-N2-C3-N4 162°; C1-N2-C8-C9 -44°; N12-C13-S14-H19 2° | 3.04
4: C1-N2-C3-N4 12°; C1-N2-C8-C9 107°; N12-C13-S14-H19 169° | 6.72
5: C1-N2-C3-N4 166°; C1-N2-C8-C9 -45°; N12-C13-S14-H19 176° | 8.97

CN(c1nsc(CS[C@@H]2CCCCS2)n1)c1nnn[nH]1

1: C1-N2-C3-N4 -1°; S5-C6-C7-S8 88°; C6-C7-S8-C9 62°; C7-S8-C9-C10 -179°; C1-N2-C16-N17 1°; S8 on C9 axial; hydrogen bond N20-H···N15 2.11 Å | 0.00
2: C1-N2-C3-N4 -180°; S5-C6-C7-S8 99°; C6-C7-S8-C9 74°; C7-S8-C9-C10 -173°; C1-N2-C16-N17 -1°; S8 on C9 axial; hydrogen bond N20-H···N4 2.07 Å | 1.93
3: C1-N2-C3-N4 0°; S5-C6-C7-S8 85°; C6-C7-S8-C9 -110°; C7-S8-C9-C10 -179°; C1-N2-C16-N17 1°; S8 on C9 axial; hydrogen bond N20-H···N15 2.09 Å | 5.79
4: C1-N2-C3-N4 178°; S5-C6-C7-S8 -67°; C6-C7-S8-C9 -61°; C7-S8-C9-C10 -155°; C1-N2-C16-N17 2°; S8 on C9 axial; hydrogen bond N20-H···N4 2.07 Å | 6.20
5: C1-N2-C3-N4 0°; S5-C6-C7-S8 -98°; C6-C7-S8-C9 -64°; C7-S8-C9-C10 -54°; C1-N2-C16-N17 -2°; S8 on C9 axial; hydrogen bond N20-H···N15 2.08 Å | 9.31